# Computed bonds broken and formed (gas phase, 298.15 K, bond dissociation enthalpies in kcal/mol, ±0.5 kcal/mol)

CS(=O)(=O)c1cc(F)on1 + hydrogen, [H][H] -> CS(=O)(=O)c1ccon1 + hydrogen fluoride, F: ΔH -22.7 kcal/mol
  broken: C-F in CS(=O)(=O)c1cc(F)on1 129.3, H-H in hydrogen, [H][H] 104.1
  formed: C-H in CS(=O)(=O)c1ccon1 119.8, F-H in hydrogen fluoride, F 136.3